Calculated positions (Å) and forces (eV/Å, ±0.009), distorted molecules. Atoms in the order of the SMILES, hydrogens last

## C/C=C/C=C\C=C\COC

Energy above the relaxed shape: 0.198 eV

atom	x (Å)	y (Å)	z (Å)	Fx (eV/Å)	Fy (eV/Å)	Fz (eV/Å)
C1	-1.395	-1.946	3.809	0.943	-0.336	-0.561
C2	-1.258	-2.376	2.357	-0.337	1.022	0.962
C3	-0.687	-1.616	1.421	0.326	-0.099	-0.050
C4	-0.591	-2.023	0.038	-0.543	-0.133	0.461
C5	-0.044	-1.317	-0.950	0.767	0.289	-0.985
C6	0.636	-0.036	-0.855	-0.257	-0.406	0.232
C7	1.211	0.586	-1.883	0.654	1.317	0.978
C8	1.926	1.923	-1.765	-0.500	-0.800	0.394
O9	1.349	2.903	-2.567	0.900	0.539	-1.407
C10	0.096	3.327	-2.178	-0.963	-1.474	1.417
H11	-2.433	-1.888	4.114	-0.141	-0.039	0.078
H12	-0.908	-0.971	3.976	-0.267	-0.380	-0.111
H13	-0.873	-2.688	4.433	-0.323	0.258	0.029
H14	-1.725	-3.285	2.053	-0.228	-0.680	-0.050
H15	-0.232	-0.688	1.726	0.040	0.234	-0.008
H16	-1.070	-2.962	-0.205	0.076	-0.112	-0.034
H17	-0.013	-1.752	-1.942	-0.196	-0.059	-0.036
H18	0.694	0.420	0.115	-0.004	0.272	0.347
H19	1.214	0.187	-2.850	-0.180	-0.736	-1.343
H20	1.891	2.252	-0.724	0.224	-0.039	0.224
H21	2.957	1.835	-2.105	-0.012	0.001	0.118
H22	0.142	3.725	-1.158	-0.134	0.126	0.022
H23	-0.604	2.451	-2.151	0.232	0.790	-0.085
H24	-0.271	4.079	-2.837	-0.080	0.441	-0.592

## CSCO[SiH2][C@@H]1CO1

Energy above the relaxed shape: 1.123 eV

atom	x (Å)	y (Å)	z (Å)	Fx (eV/Å)	Fy (eV/Å)	Fz (eV/Å)
C1	-0.556	1.518	-1.762	0.048	-0.014	-0.044
S2	-1.929	0.588	-1.052	0.086	-0.126	0.079
C3	-1.834	1.197	0.639	-0.390	0.740	-0.003
O4	-0.650	0.851	1.316	-1.103	1.316	-0.667
Si5	-0.267	-0.690	1.205	4.644	-0.276	4.487
C6	0.880	-1.250	-0.064	0.099	-0.414	-1.750
C7	2.247	-1.775	0.102	-0.136	0.121	0.294
O8	2.058	-0.440	-0.339	-0.179	-0.032	0.042
H9	-0.753	2.586	-1.700	-0.026	-0.011	0.019
H10	-0.486	1.228	-2.807	-0.001	-0.005	0.012
H11	0.377	1.275	-1.261	0.007	0.005	0.002
H12	-2.710	0.783	1.144	-0.014	0.035	-0.006
H13	-1.899	2.282	0.636	-0.073	0.016	-0.022
H14	-1.195	-1.623	1.674	-1.543	-0.987	-0.121
H15	0.864	-0.655	2.560	-1.603	-0.230	-1.878
H16	0.360	-1.557	-0.965	0.329	-0.156	-0.419
H17	2.634	-2.451	-0.649	-0.058	-0.019	-0.044
H18	2.669	-1.873	1.095	-0.089	0.039	0.020